**Conformers, computed (isolated molecules, atoms numbered as in the SMILES, hydrogens last, ±0.1 kcal/mol)**

**CP(C)C/C=C\C1CC1**

| conformer | shape | relative energy (kcal/mol) |
| --- | --- | --- |
| 1 | C1-P2-C4-C5 -46°; P2-C4-C5-C6 -97°; C5-C6-C7-C8 -149° | 0.00 |
| 2 | C1-P2-C4-C5 176°; P2-C4-C5-C6 -104°; C5-C6-C7-C8 -150° | 0.02 |
| 3 | C1-P2-C4-C5 -65°; P2-C4-C5-C6 -85°; C5-C6-C7-C8 -144° | 0.87 |
| 4 | C1-P2-C4-C5 -49°; P2-C4-C5-C6 -103°; C5-C6-C7-C8 -73° | 2.04 |
| 5 | C1-P2-C4-C5 -168°; P2-C4-C5-C6 -89°; C5-C6-C7-C8 -150° | 2.39 |

**CP(C)C/C=C/CCO**

| conformer | shape | relative energy (kcal/mol) |
| --- | --- | --- |
| 1 | C1-P2-C4-C5 78°; P2-C4-C5-C6 -110°; C5-C6-C7-C8 -104°; C6-C7-C8-O9 65°; C7-C8-O9-H24 -45° | 0.00 |
| 2 | C1-P2-C4-C5 -170°; P2-C4-C5-C6 -105°; C5-C6-C7-C8 -106°; C6-C7-C8-O9 63°; C7-C8-O9-H24 -55° | 0.22 |
| 3 | C1-P2-C4-C5 -55°; P2-C4-C5-C6 104°; C5-C6-C7-C8 -106°; C6-C7-C8-O9 63°; C7-C8-O9-H24 -49° | 0.27 |
| 4 | C1-P2-C4-C5 -42°; P2-C4-C5-C6 -103°; C5-C6-C7-C8 -105°; C6-C7-C8-O9 64°; C7-C8-O9-H24 -48° | 0.37 |
| 5 | C1-P2-C4-C5 75°; P2-C4-C5-C6 -112°; C5-C6-C7-C8 -114°; C6-C7-C8-O9 -174°; C7-C8-O9-H24 -63° | 1.32 |

**CP(C)C/C=C\CCO**

| conformer | shape | relative energy (kcal/mol) |
| --- | --- | --- |
| 1 | C1-P2-C4-C5 -75°; P2-C4-C5-C6 -107°; C5-C6-C7-C8 93°; C6-C7-C8-O9 -72°; C7-C8-O9-H24 66° | 0.00 |
| 2 | C1-P2-C4-C5 -77°; P2-C4-C5-C6 105°; C5-C6-C7-C8 103°; C6-C7-C8-O9 -63°; C7-C8-O9-H24 53° | 0.33 |
| 3 | C1-P2-C4-C5 172°; P2-C4-C5-C6 -135°; C5-C6-C7-C8 109°; C6-C7-C8-O9 -64°; C7-C8-O9-H24 54° | 0.76 |
| 4 | C1-P2-C4-C5 46°; P2-C4-C5-C6 100°; C5-C6-C7-C8 107°; C6-C7-C8-O9 177°; C7-C8-O9-H24 179° | 1.98 |
| 5 | C1-P2-C4-C5 53°; P2-C4-C5-C6 -103°; C5-C6-C7-C8 125°; C6-C7-C8-O9 176°; C7-C8-O9-H24 179° | 2.07 |

**CP(C)C/C=C\CN**

| conformer | shape | relative energy (kcal/mol) |
| --- | --- | --- |
| 1 | C1-P2-C4-C5 -56°; P2-C4-C5-C6 98°; C5-C6-C7-N8 127°; C6-C7-N8-H21 176° | 0.00 |
| 2 | C1-P2-C4-C5 175°; P2-C4-C5-C6 -104°; C5-C6-C7-N8 -128°; C6-C7-N8-H21 -177° | 0.05 |
| 3 | C1-P2-C4-C5 68°; P2-C4-C5-C6 76°; C5-C6-C7-N8 -111°; C6-C7-N8-H21 69° | 0.09 |
| 4 | C1-P2-C4-C5 56°; P2-C4-C5-C6 -98°; C5-C6-C7-N8 -118°; C6-C7-N8-H21 56° | 0.09 |
| 5 | C1-P2-C4-C5 54°; P2-C4-C5-C6 -101°; C5-C6-C7-N8 128°; C6-C7-N8-H21 -68° | 0.12 |

**CP(C)C/C=C\Cc1ccccc1**

| conformer | shape | relative energy (kcal/mol) |
| --- | --- | --- |
| 1 | C1-P2-C4-C5 70°; P2-C4-C5-C6 -126°; C5-C6-C7-C8 76°; C6-C7-C8-C9 -128° | 0.00 |
| 2 | C1-P2-C4-C5 47°; P2-C4-C5-C6 101°; C5-C6-C7-C8 112°; C6-C7-C8-C9 128° | 0.04 |
| 3 | C1-P2-C4-C5 54°; P2-C4-C5-C6 116°; C5-C6-C7-C8 -79°; C6-C7-C8-C9 124° | 0.18 |
| 4 | C1-P2-C4-C5 176°; P2-C4-C5-C6 -118°; C5-C6-C7-C8 130°; C6-C7-C8-C9 81° | 0.28 |
| 5 | C1-P2-C4-C5 -46°; P2-C4-C5-C6 -106°; C5-C6-C7-C8 143°; C6-C7-C8-C9 -91° | 0.49 |

**CP(C)C/C=C/F**

| conformer | shape | relative energy (kcal/mol) |
| --- | --- | --- |
| 1 | C1-P2-C4-C5 176°; P2-C4-C5-C6 -114° | 0.00 |
| 2 | C1-P2-C4-C5 -48°; P2-C4-C5-C6 -109° | 0.34 |
| 3 | C1-P2-C4-C5 -68°; P2-C4-C5-C6 -110° | 0.75 |